**Acidities, computed (isolated molecules, 298.15 K, machine-learned potential, ±0.6 kcal/mol)**

O=C(CO)C[SiH3]

ion formed,atom,deprotonation enthalpy (kcal/mol)
O=C([CH-][SiH3])CO,C,345.5

O=C(CO)Cc1ccc(C(F)(F)F)cc1

ion formed,atom,deprotonation enthalpy (kcal/mol)
O=C([CH-]c1ccc(C(F)(F)F)cc1)CO,C,332.3
O=C([CH-]O)Cc1ccc(C(F)(F)F)cc1,C,350.6
O=C(C[O-])Cc1ccc(C(F)(F)F)cc1,O,355.6

O=C(COC(F)(F)F)Oc1ccccc1

ion formed,atom,deprotonation enthalpy (kcal/mol)
O=C([CH-]OC(F)(F)F)Oc1ccccc1,C,348.8